Deprotonation enthalpies of CN(C)C(O)C(=O)CO, calculated (isolated molecules, 298.15 K, machine-learned potential, ±2 kJ/mol)

ion formed,atom,deprotonation enthalpy (kJ/mol)
CN(C)C(O)C(=O)[CH-]O,C,1467
CN(C)C([O-])C(=O)CO,O,1469
CN(C)[C-](O)C(=O)CO,C,1488